Electron affinities of radicals, computed (isolated molecules, 298.15 K, from a machine-learned potential, ±2 kJ/mol)

radical: anion; electron affinity (kJ/mol)
N#C[CH]CC(=O)C=CO: N#C[CH-]CC(=O)C=CO; 193.3
[NH]c1cc(C(N)=O)no1: [NH-]c1cc(C(N)=O)no1; 234.1
N#CC[CH]C(=O)C=CO: N#CC[CH-]C(=O)C=CO; 265.0
[NH]C(=O)c1cc(N)on1: [NH-]C(=O)c1cc(N)on1; 301.8
N#CCCC(=O)C=C[O]: N#CCCC(=O)C=C[O-]; 324.6